**Reaction energies, calculated (isolated molecules, 298.15 K, machine-learned potential, ±0.03 eV)**

reaction: ΔH (eV); Gibbs energy of reaction (eV)
Cc1ccc(CC(=O)OC[SiH3])cc1 + C = CC(=O)OC[SiH3] + Cc1ccc(C)cc1: 0.077; -0.102